**Calculated tautomeric equilibria (gas phase, 298.15 K, ±0.02 eV)**

tautomer A: tautomer B, ΔH (A to B) (eV), ΔG (A to B) (eV), B at equilibrium (%)
- S=C1CC=C2C(Cl)=CN=C2C1: Sc1ccc2c(Cl)c[nH]c2c1, -1.630, -1.648, >99
- SC1=CC=C2C(Cl)=CN=C2C1: Sc1ccc2c(Cl)c[nH]c2c1, -1.357, -1.334, >99
- S=C1C=CC2C(Cl)=CN=C2C1: Sc1ccc2c(Cl)c[nH]c2c1, -1.678, -1.706, >99
- S=C1C=CC2C(Cl)=CNC2=C1: Sc1ccc2c(Cl)c[nH]c2c1, -1.575, -1.609, >99